## Electron affinities of radicals (calculated, gas phase, 298.15 K, from a machine-learned potential, ±0.5 kcal/mol)

radical: anion | electron affinity (kcal/mol)
[CH2]S(=O)(=O)CC=CC(=O)OC: [CH2-]S(=O)(=O)CC=CC(=O)OC | 57.5
O=C([CH][SiH3])N=C[SiH3]: O=C([CH-][SiH3])N=C[SiH3] | 62.3
COC(=O)C=C[CH]S(C)(=O)=O: COC(=O)C=C[CH-]S(C)(=O)=O | 65.4